Relaxed molecules, computed positions (Å). Atoms in the order of the SMILES, hydrogens last

C1: at (-1.531, 0.081, -2.697)
C2: at (-0.789, 0.789, -1.852)
C3: at (0.236, 0.166, -0.970)
O4: at (1.442, 0.823, -1.135)
O5: at (-0.249, 0.306, 0.386)
C6: at (0.498, -0.291, 1.328)
C7: at (-0.142, -0.176, 2.674)
N8: at (1.602, -0.854, 1.030)
H9: at (-2.266, 0.552, -3.331)
H10: at (-1.418, -0.993, -2.775)
H11: at (-0.886, 1.864, -1.768)
H12: at (0.336, -0.906, -1.154)
H13: at (2.077, 0.321, -0.605)
H14: at (-1.129, -0.634, 2.651)
H15: at (-0.272, 0.876, 2.925)
H16: at (0.465, -0.658, 3.435)
H17: at (2.023, -1.263, 1.855)

SMILES: C=C[C@@H](O)OC(C)=N


O1: at (2.521, -1.106, -0.312)
C2: at (1.514, -1.678, -0.642)
C3: at (0.123, -1.106, -0.409)
C4: at (0.168, 0.304, 0.100)
C5: at (-0.477, 0.722, 1.195)
Si6: at (-0.395, 2.478, 1.794)
C7: at (-0.687, -1.200, -1.689)
F8: at (-0.044, -0.546, -2.692)
F9: at (-0.805, -2.499, -2.072)
H10: at (1.550, -2.665, -1.127)
H11: at (-0.380, -1.752, 0.316)
H12: at (0.769, 0.993, -0.482)
H13: at (-1.052, -0.012, 1.755)
H14: at (0.216, 2.535, 3.137)
H15: at (-1.751, 3.054, 1.883)
H16: at (0.416, 3.258, 0.841)
H17: at (-1.686, -0.779, -1.594)

SMILES: O=C[C@@H](/C=C/[SiH3])C(F)F


C1: at (4.005, -1.966, 0.071)
C2: at (3.562, -1.295, -0.988)
C3: at (2.216, -0.646, -1.086)
C4: at (1.433, -1.236, -2.246)
O5: at (0.292, -0.444, -2.472)
C6: at (-0.562, -1.026, -3.432)
O7: at (1.522, -0.837, 0.135)
C8: at (0.521, 0.047, 0.394)
C9: at (-0.289, -0.122, 1.442)
C10: at (-1.378, 0.793, 1.795)
C11: at (-1.929, 1.703, 0.884)
C12: at (-2.949, 2.567, 1.258)
C13: at (-3.432, 2.507, 2.553)
F14: at (-4.429, 3.335, 2.915)
C15: at (-2.933, 1.611, 3.478)
C16: at (-1.907, 0.759, 3.089)
H17: at (4.988, -2.413, 0.066)
H18: at (3.397, -2.073, 0.957)
H19: at (4.185, -1.193, -1.869)
H20: at (2.339, 0.427, -1.269)
H21: at (2.063, -1.264, -3.143)
H22: at (1.150, -2.263, -1.989)
H23: at (-1.420, -0.369, -3.542)
H24: at (-0.903, -2.012, -3.105)
H25: at (-0.059, -1.128, -4.398)
H26: at (0.445, 0.882, -0.289)
H27: at (-0.124, -0.975, 2.087)
H28: at (-1.574, 1.726, -0.137)
H29: at (-3.379, 3.269, 0.559)
H30: at (-3.343, 1.584, 4.477)
H31: at (-1.504, 0.055, 3.805)

SMILES: C=C[C@@H](COC)O/C=C/c1ccc(F)cc1